# Computed bonds broken and formed (isolated molecules, 298.15 K, bond dissociation enthalpies in kcal/mol, from a machine-learned potential, ±0.6 kcal/mol)

O=C(O)C1CCC(F)CC1 + [H][H] -> O=CC1CCC(F)CC1 + O: ΔH 5.3 kcal/mol
  broken: C-O in O=C(O)C1CCC(F)CC1 108.9, H-H in [H][H] 104.1
  formed: C-H in O=CC1CCC(F)CC1 89.1, O-H in O 118.6

OC(O)(CCl)CC1CO1 + F -> FCCl + OC(O)CC1CO1: ΔH 17.7 kcal/mol
  broken: C-C in OC(O)(CCl)CC1CO1 84.9, F-H in F 136.3
  formed: C-F in FCCl 109.7, C-H in OC(O)CC1CO1 93.8

CCc1cc(Br)nc(S)n1 + CCl -> C + Sc1nc(Br)cc(CCCl)n1: ΔH -4.2 kcal/mol
  broken: H-C in CCc1cc(Br)nc(S)n1 102.2, C-Cl in CCl 83.6
  formed: H-C in C 104.7, C-Cl in Sc1nc(Br)cc(CCCl)n1 85.3

CCc1ccc2ccc(Br)nc2c1 + BrBr -> CC(Br)c1ccc2ccc(Br)nc2c1 + Br: ΔH -12.3 kcal/mol
  broken: C-H in CCc1ccc2ccc(Br)nc2c1 87.0, Br-Br in BrBr 46.0
  formed: C-Br in CC(Br)c1ccc2ccc(Br)nc2c1 58.1, H-Br in Br 87.2

COC(=O)N1CCC(C=O)CC1=O + [H][H] -> C=O + COC(=O)N1CCCCC1=O: ΔH -1.6 kcal/mol
  broken: C-C in COC(=O)N1CCC(C=O)CC1=O 80.2, H-H in [H][H] 104.1
  formed: C-H in C=O 88.1, C-H in COC(=O)N1CCCCC1=O 97.8

COc1ccc(CCCCl)cc1 + C -> CCCc1ccc(OC)cc1 + CCl: ΔH 6.0 kcal/mol
  broken: C-C in COc1ccc(CCCCl)cc1 90.3, C-H in C 104.7
  formed: C-C in CCCc1ccc(OC)cc1 89.9, C-H in CCl 99.1

COc1cccc2ccc(S)cc12 + Cl -> CCl + Oc1cccc2ccc(S)cc12: ΔH -2.7 kcal/mol
  broken: C-O in COc1cccc2ccc(S)cc12 58.8, Cl-H in Cl 103.0
  formed: C-Cl in CCl 83.6, O-H in Oc1cccc2ccc(S)cc12 80.9